**Effects of one substituent, calculated (gas phase, 298.15 K, ±2 kJ/mol)**

Deprotonation enthalpy

substituent: molecule; product; deprotonation enthalpy (kJ/mol)
nitro: O=[N+]([O-])NC(=S)NC(F)(F)F; O=[N+]([O-])NC(=S)[N-]C(F)(F)F; 1327
4-chlorophenyl: FC(F)(F)NC(=S)Nc1ccc(Cl)cc1; FC(F)(F)[N-]C(=S)Nc1ccc(Cl)cc1; 1335
methoxy: CONC(=S)NC(F)(F)F; CONC(=S)[N-]C(F)(F)F; 1364
amino: NNC(=S)NC(F)(F)F; NNC(=S)[N-]C(F)(F)F; 1367
H: NC(=S)NC(F)(F)F; NC(=S)[N-]C(F)(F)F; 1379

Diels-Alder reaction with ethylene with C=C

substituent: molecule; product; reaction enthalpy (kJ/mol)
trifluoromethoxy: FC(F)(F)OC1C=CC=C1; FC(F)(F)OC1C2C=CC1CC2; -139
methoxycarbonyl: COC(=O)C1C=CC=C1; COC(=O)C1C2C=CC1CC2; -115
cyanomethyl: N#CCC1C=CC=C1; N#CCC1C2C=CC1CC2; -112
carbamoyl: NC(=O)C1C=CC=C1; NC(=O)C1C2C=CC1CC2; -107
aminomethyl: NCC1C=CC=C1; NCC1C2C=CC1CC2; -103

Exchange of bromine for chlorine with Cl

substituent: molecule; product; reaction enthalpy (kJ/mol)
2-oxopropyl: CC(=O)CCCC(Br)C(F)(F)F; CC(=O)CCCC(Cl)C(F)(F)F + Br; 7
carbamoyl: NC(=O)CCC(Br)C(F)(F)F; NC(=O)CCC(Cl)C(F)(F)F + Br; 8
methoxycarbonyl: COC(=O)CCC(Br)C(F)(F)F; COC(=O)CCC(Cl)C(F)(F)F + Br; 8
trifluoromethoxy: FC(F)(F)OCCC(Br)C(F)(F)F; FC(F)(F)OCCC(Cl)C(F)(F)F + Br; 8
4-cyanophenyl: N#Cc1ccc(CCC(Br)C(F)(F)F)cc1; N#Cc1ccc(CCC(Cl)C(F)(F)F)cc1 + Br; 8